# Calculated acidities (isolated molecules, 298.15 K, ±2 kJ/mol)

## NCc1cc(C=O)cc(-c2ccccc2)c1

ion formed,atom,deprotonation enthalpy (kJ/mol)
[NH-]Cc1cc(C=O)cc(-c2ccccc2)c1,N,1595

## CC(=O)COS(C)(=O)=O

ion formed,atom,deprotonation enthalpy (kJ/mol)
CC(=O)[CH-]OS(C)(=O)=O,C,1452
[CH2-]C(=O)COS(C)(=O)=O,C,1461
[CH2-]S(=O)(=O)OCC(C)=O,C,1488

## C=Cc1c[nH]c(=O)nc1N

ion formed,atom,deprotonation enthalpy (kJ/mol)
C=Cc1c[n-]c(=O)nc1N,N,1421
C=Cc1c[nH]c(=O)nc1[NH-],N,1438

## C#CCNS(=O)(=O)CN

ion formed,atom,deprotonation enthalpy (kJ/mol)
C#CC[N-]S(=O)(=O)CN,N,1420
[C-]#CCNS(=O)(=O)CN,C,1491
C#CCNS(=O)(=O)[CH-]N,C,1531